**Calculated electron affinities of radicals (isolated molecules, 298.15 K, ±2 kJ/mol)**

radical: anion, electron affinity (kJ/mol)
COC1CCN([N]C(C)=O)C1: COC1CCN([N-]C(C)=O)C1, 174.4
[CH2]C(=O)NN1CCC(OC)C1: [CH2-]C(=O)NN1CCC(OC)C1, 164.1
COC1CCN([O])C1: COC1CCN([O-])C1, 57.3
[CH2]S(=O)(=O)N1CCC(OC)C1: [CH2-]S(=O)(=O)N1CCC(OC)C1, 206.2